## Calculated electron affinities of radicals (gas phase, 298.15 K, ±0.02 eV)

radical	anion	electron affinity (eV)
[CH2]S(=O)(=O)NC(=O)NC(=O)O	[CH2-]S(=O)(=O)NC(=O)NC(=O)O	3.431
CS(=O)(=O)[N]C(=O)NC(=O)O	CS(=O)(=O)[N-]C(=O)NC(=O)O	5.011
CS(=O)(=O)NC(=O)[N]C(=O)O	CS(=O)(=O)NC(=O)[N-]C(=O)O	4.579
CS(=O)(=O)NC(=O)NC([O])=O	CS(=O)(=O)NC(=O)NC(=O)[O-]	4.917
[CH2]S(=O)(=O)NC(=O)NCN	[CH2-]S(=O)(=O)NC(=O)NCN	2.833
CS(=O)(=O)[N]C(=O)NCN	CS(=O)(=O)[N-]C(=O)NCN	4.116
CS(=O)(=O)NC(=O)[N]CN	CS(=O)(=O)NC(=O)[N-]CN	3.432
CS(=O)(=O)NC(=O)NC[NH]	CS(=O)(=O)NC(=O)NC[NH-]	1.775
[CH2]S(=O)(=O)NC(=O)Nc1ccco1	[CH2-]S(=O)(=O)NC(=O)Nc1ccco1	2.983
CS(=O)(=O)[N]C(=O)Nc1ccco1	CS(=O)(=O)[N-]C(=O)Nc1ccco1	3.795
CS(=O)(=O)NC(=O)[N]c1ccco1	CS(=O)(=O)NC(=O)[N-]c1ccco1	2.915
[CH2]S(=O)(=O)NC(N)=O	[CH2-]S(=O)(=O)NC(N)=O	2.741
CS(=O)(=O)[N]C(N)=O	CS(=O)(=O)[N-]C(N)=O	4.030
CS(=O)(=O)NC([NH])=O	CS(=O)(=O)NC([NH-])=O	3.526
[CH2]S(=O)NC(=O)NC(C)(C)C	[CH2-]S(=O)NC(=O)NC(C)(C)C	2.568
CS(=O)[N]C(=O)NC(C)(C)C	CS(=O)[N-]C(=O)NC(C)(C)C	2.988
CS(=O)NC(=O)[N]C(C)(C)C	CS(=O)NC(=O)[N-]C(C)(C)C	3.192
C[Si](C)(C)[N]C(=O)NCN	C[Si](C)(C)[N-]C(=O)NCN	3.053
C[Si](C)(C)NC(=O)[N]CN	C[Si](C)(C)NC(=O)[N-]CN	2.762